# Bond dissociation enthalpies of C=CCN=CCOC (calculated, isolated molecules, 298.15 K, from a machine-learned potential, ±0.5 kcal/mol)

bond: radicals formed, bond dissociation enthalpy (kcal/mol)
- C-N: allyl radical ([CH2]C=C) + COCC=[N], 60.1
- C-O: [CH2]C=NCC=C + methoxy radical (C[O]), 73.1
- C-H: C=C[CH]N=CCOC + hydrogen atom ([H]), 77.3
- C-H: C=CCN=C[CH]OC + hydrogen atom ([H]), 82.4
- C-O: C=CCN=CC[O] + methyl radical ([CH3]), 83.7
- C-C: [CH]=NCC=C + [CH2]OC, 85.5
- C-C: vinyl radical ([CH]=C) + [CH2]N=CCOC, 88.4
- C-H: [CH2]OCC=NCC=C + hydrogen atom ([H]), 96.5
- C-H: C=CCN=[C]COC + hydrogen atom ([H]), 97.3
- C-H: C=[C]CN=CCOC + hydrogen atom ([H]), 108.8
- C-H: [CH]=CCN=CCOC + hydrogen atom ([H]), 111.3